**Computed deprotonation enthalpies (isolated molecules, 298.15 K, ±1.8 kJ/mol)**

Sc1nnc[nH]1

ion formed: atom, deprotonation enthalpy (kJ/mol)
- [S-]c1nnc[nH]1: S, 1374
- Sc1nnc[n-]1: N, 1387

Sc1nnsn1

- [S-]c1nnsn1: S, 1365

c1[nH]cc2c1CCN2

- c1[n-]cc2c1CCN2: N, 1512
- c1[nH]cc2c1CC[N-]2: N, 1584